## Tautomers (computed, isolated molecules, 298.15 K, ±0.4 kcal/mol)

tautomer A: tautomer B | ΔH (A to B) (kcal/mol) | ΔG (A to B) (kcal/mol) | B at equilibrium (%)
O=CC(=O)CCC(=O)Cl: O=C(Cl)C=CC(=O)CO | 8.0 | 7.9 | <1
O=CC(=O)CCC(=O)Cl: O=C(Cl)C=CC(O)=CO | 9.5 | 9.8 | <1
O=CC(=O)CCC(=O)Cl: O=CC(O)=CCC(=O)Cl | 1.1 | 1.3 | 10
O=CC(=O)CCC(=O)Cl: O=CC(O)C=CC(=O)Cl | 10.6 | 11.0 | <1